Reaction enthalpies from bond strengths, computed (gas phase, 298.15 K, bond dissociation enthalpies in kJ/mol, ±2 kJ/mol)

CCC1CC(=O)N(S)C1 + Br (hydrogen bromide) → O=C1CC(Br)CN1S + CC (ethane); broken C-C in CCC1CC(=O)N(S)C1 361.5, Br-H in Br (hydrogen bromide) 364.7; formed C-Br in O=C1CC(Br)CN1S 284.2, C-H in CC (ethane) 422.8; ΔH 726.2 - 707.0 = 19.2 kJ/mol